## Calculated geometry of CC(=O)C/C=C\[C@@H](C=O)C(C)(C)C, C11H18O2 (isolated molecules, Å, at the energy minimum)

31
C11H18O2
C -2.96 -1.02 -2.91
C -1.48 -1.21 -2.77
O -0.95 -2.30 -2.86
C -0.67 0.05 -2.50
C 0.71 -0.24 -2.01
C 1.11 -0.15 -0.74
C 0.21 0.25 0.41
C -0.80 -0.87 0.58
O -1.98 -0.74 0.36
C 0.96 0.58 1.72
C 1.75 -0.61 2.26
C -0.07 1.02 2.76
C 1.91 1.75 1.45
H -3.19 -0.15 -3.53
H -3.37 -0.84 -1.91
H -3.42 -1.91 -3.33
H -0.64 0.61 -3.44
H -1.23 0.67 -1.79
H 1.42 -0.58 -2.75
H 2.13 -0.42 -0.50
H -0.37 1.14 0.13
H -0.39 -1.85 0.87
H 2.48 -0.98 1.54
H 1.10 -1.43 2.54
H 2.29 -0.30 3.16
H -0.65 1.87 2.41
H 0.43 1.30 3.69
H -0.78 0.21 2.99
H 2.40 2.04 2.38
H 2.68 1.48 0.73
H 1.37 2.61 1.07

Rotational constants (GHz): 1.516, 0.440, 0.400